## Computed bonds broken and formed (isolated molecules, 298.15 K, bond dissociation enthalpies in kJ/mol, machine-learned potential, ±1.9 kJ/mol)

CC(=O)NC=CO + hydrogen fluoride (F) -> fluoromethane (CF) + O=CNC=CO; broken C-C in CC(=O)NC=CO 381.9, F-H in hydrogen fluoride (F) 570.3; formed C-F in fluoromethane (CF) 461.5, C-H in O=CNC=CO 406.0; ΔH 952.2 - 867.5 = 84.7 kJ/mol

C#Cc1cc(C)on1 + hydrogen chloride (Cl) -> chloroacetylene (C#CCl) + Cc1ccno1; broken C-C in C#Cc1cc(C)on1 591.9, Cl-H in hydrogen chloride (Cl) 431.1; formed C-Cl in chloroacetylene (C#CCl) 458.6, C-H in Cc1ccno1 487.8; ΔH 1023.0 - 946.4 = 76.6 kJ/mol

C#CCCNC(=O)CN + water (O) -> hydroxylamine (NO) + C#CCCNC(C)=O; broken N-C in C#CCCNC(=O)CN 351.7, O-H in water (O) 496.4; formed N-O in hydroxylamine (NO) 265.9, C-H in C#CCCNC(C)=O 411.9; ΔH 848.1 - 677.8 = 170.3 kJ/mol

CNC(=O)CBr + chloromethane (CCl) -> methane (C) + O=C(CBr)NCCl; broken H-C in CNC(=O)CBr 392.9, C-Cl in chloromethane (CCl) 349.7; formed H-C in methane (C) 438.0, C-Cl in O=C(CBr)NCCl 324.2; ΔH 742.6 - 762.2 = -19.6 kJ/mol

SCOCC1CC1 + methane (C) -> CCOCS + cyclopropane (C1CC1); broken C-C in SCOCC1CC1 404.8, C-H in methane (C) 438.0; formed C-C in CCOCS 369.5, C-H in cyclopropane (C1CC1) 454.7; ΔH 842.8 - 824.2 = 18.6 kJ/mol